Bonds broken and formed, calculated (isolated molecules, 298.15 K, bond dissociation enthalpies in kcal/mol, ±0.5 kcal/mol):

NCC1CCN(CN)C1 + [H][H] -> CC1CCN(CN)C1 + N
Broken: C-N in NCC1CCN(CN)C1 86.0, H-H in [H][H] 104.1
Formed: C-H in CC1CCN(CN)C1 101.5, N-H in N 107.2
ΔH = 190.1 - 208.7 = -18.6 kcal/mol

NCC1CCN(O)C1 + N -> NCN + ON1CCCC1
Broken: C-C in NCC1CCN(O)C1 80.3, N-H in N 107.2
Formed: C-N in NCN 81.9, C-H in ON1CCCC1 97.8
ΔH = 187.5 - 179.7 = 7.8 kcal/mol

NCC1CCN(S)C1 + Cl -> SN1CCC(Cl)C1 + CN
Broken: C-C in NCC1CCN(S)C1 80.0, Cl-H in Cl 103.0
Formed: C-Cl in SN1CCC(Cl)C1 82.3, C-H in CN 92.7
ΔH = 183.0 - 175.0 = 8.0 kcal/mol

NCC1CCN([N+](=O)[O-])C1 + Br -> O=[N+]([O-])N1CCC(Br)C1 + CN
Broken: C-C in NCC1CCN([N+](=O)[O-])C1 81.0, Br-H in Br 87.2
Formed: C-Br in O=[N+]([O-])N1CCC(Br)C1 68.3, C-H in CN 92.7
ΔH = 168.2 - 161.0 = 7.2 kcal/mol